Relaxed molecules: calculated positions (Å); atoms in the order of the SMILES, hydrogens last

{"atoms": ["N", "C", "O", "C", "O", "C", "C", "C", "C", "C", "C", "C", "C", "C", "C", "S", "H", "H", "H", "H", "H", "H", "H", "H", "H", "H", "H", "H", "H"],
 "positions": [[0.597, -2.012, 1.518], [0.573, -1.631, 0.128], [1.853, -1.576, -0.491], [-0.081, -0.256, 0.023], [0.783, 0.644, 0.703], [0.429, 1.963, 0.724], [-0.733, 2.464, 0.146], [-0.999, 3.829, 0.228], [-0.124, 4.689, 0.874], [1.037, 4.174, 1.45], [1.316, 2.819, 1.377], [-0.232, -2.627, -0.654], [-0.09, -2.967, -1.971], [-1.077, -3.895, -2.402], [-1.946, -4.228, -1.402], [-1.568, -3.432, 0.065], [1.041, -1.289, 2.068], [1.124, -2.869, 1.626], [2.275, -0.773, -0.168], [-0.169, 0.02, -1.029], [-1.066, -0.277, 0.493], [-1.429, 1.814, -0.361], [-1.903, 4.215, -0.221], [-0.338, 5.746, 0.932], [1.728, 4.832, 1.957], [2.21, 2.405, 1.819], [0.702, -2.574, -2.589], [-1.135, -4.3, -3.4], [-2.779, -4.91, -1.447]]}

SMILES: N[C@](O)(COc1ccccc1)c1cccs1


{"atoms": ["C", "C", "O", "C", "C", "O", "C", "C", "O", "C", "H", "H", "H", "H", "H", "H", "H", "H", "H", "H"],
 "positions": [[-0.202, -1.095, -2.153], [-0.989, -0.051, -2.414], [-1.495, 0.856, -1.537], [-1.149, 0.684, -0.165], [-2.148, 1.541, 0.591], [-2.46, 1.336, 1.735], [0.24, 1.156, 0.127], [1.165, 0.417, 0.74], [0.946, -0.872, 1.089], [1.911, -1.409, 1.982], [0.087, -1.721, -2.981], [0.163, -1.343, -1.17], [-1.327, 0.179, -3.413], [-1.282, -0.353, 0.145], [-2.563, 2.384, 0.01], [0.501, 2.163, -0.165], [2.154, 0.806, 0.957], [1.692, -2.466, 2.078], [1.837, -0.931, 2.958], [2.92, -1.28, 1.586]]}

SMILES: C=CO[C@H](C=O)/C=C\OC


{"atoms": ["C", "C", "O", "C", "C", "C", "C", "C", "C", "C", "C", "C", "F", "C", "C", "C", "C", "H", "H", "H", "H", "H", "H", "H", "H", "H", "H", "H", "H", "H", "H", "H"],
 "positions": [[2.916, -2.395, 2.781], [2.321, -1.011, 2.798], [2.94, -0.053, 3.204], [0.899, -0.891, 2.29], [0.439, 0.551, 2.05], [-1.04, 0.583, 1.817], [-1.616, 1.057, 0.713], [-0.855, 1.629, -0.45], [-1.174, 0.876, -1.729], [-0.866, -0.481, -1.84], [-1.149, -1.187, -3.001], [-1.748, -0.515, -4.053], [-2.026, -1.193, -5.18], [-2.067, 0.826, -3.984], [-1.775, 1.516, -2.81], [0.625, 1.647, -0.191], [1.198, 1.174, 0.916], [2.234, -3.112, 3.238], [3.066, -2.708, 1.747], [3.868, -2.396, 3.302], [0.792, -1.484, 1.377], [0.258, -1.372, 3.037], [0.673, 1.105, 2.964], [-1.665, 0.182, 2.608], [-2.695, 1.032, 0.616], [-1.19, 2.66, -0.606], [-0.399, -0.986, -1.005], [-0.917, -2.237, -3.101], [-2.534, 1.312, -4.828], [-2.019, 2.567, -2.738], [1.242, 2.074, -0.972], [2.273, 1.231, 1.029]]}

SMILES: CC(=O)C[C@@H]1C=C[C@H](c2ccc(F)cc2)C=C1


{"atoms": ["O", "C", "C", "C", "C", "C", "C", "C", "F", "C", "C", "C", "C", "C", "H", "H", "H", "H", "H", "H", "H", "H", "H", "H", "H", "H", "H"],
 "positions": [[-0.68, 0.781, 2.558], [0.508, 0.899, 1.793], [0.216, 0.527, 0.373], [-0.976, 0.114, -0.065], [-1.304, -0.285, -1.439], [-0.428, -0.11, -2.518], [-0.777, -0.515, -3.797], [-2.016, -1.099, -3.995], [-2.354, -1.493, -5.235], [-2.915, -1.283, -2.964], [-2.548, -0.868, -1.689], [1.612, 0.048, 2.362], [3.033, 0.492, 2.192], [2.381, 0.571, 3.545], [-0.425, 0.826, 3.482], [0.855, 1.944, 1.812], [1.067, 0.597, -0.293], [-1.783, 0.05, 0.654], [0.534, 0.356, -2.362], [-0.109, -0.381, -4.635], [-3.874, -1.739, -3.16], [-3.24, -1.003, -0.868], [1.418, -1.016, 2.331], [3.785, -0.264, 2.035], [3.204, 1.422, 1.668], [2.122, 1.555, 3.913], [2.694, -0.131, 4.301]]}

SMILES: O[C@H](/C=C/c1ccc(F)cc1)C1CC1


{"atoms": ["C", "C", "C", "C", "C", "C", "O", "C", "F", "F", "F", "C", "C", "H", "H", "H", "H", "H", "H", "H", "H", "H"],
 "positions": [[3.149, 2.106, -0.838], [2.097, 1.292, -0.843], [1.191, 1.068, 0.343], [1.247, -0.369, 0.767], [0.185, -1.171, 0.828], [-1.196, -0.713, 0.502], [-1.693, -1.538, -0.603], [-2.755, -2.289, -0.317], [-3.819, -1.562, 0.06], [-2.524, -3.155, 0.683], [-3.089, -2.98, -1.392], [-1.271, 0.712, 0.071], [-0.204, 1.507, 0.011], [3.419, 2.671, 0.045], [3.766, 2.231, -1.716], [1.841, 0.735, -1.738], [1.57, 1.691, 1.16], [2.227, -0.759, 1.015], [0.29, -2.206, 1.123], [-1.859, -0.884, 1.352], [-2.252, 1.08, -0.198], [-0.321, 2.535, -0.31]]}

SMILES: C=C[C@@H]1C=C[C@H](OC(F)(F)F)C=C1


{"atoms": ["C", "C", "C", "Cl", "N", "C", "C", "C", "O", "O", "C", "H", "H", "H", "H", "H", "H", "H", "H", "H", "H"],
 "positions": [[1.089, 1.234, -3.841], [-0.091, 0.781, -3.422], [-0.423, 0.48, -1.995], [-2.143, 1.069, -1.699], [0.493, 1.033, -1.082], [0.52, 0.668, 0.242], [-0.181, -0.32, 0.818], [0.047, -0.587, 2.24], [0.82, -0.001, 2.963], [-0.737, -1.595, 2.67], [-0.585, -1.907, 4.057], [1.91, 1.414, -3.163], [1.26, 1.417, -4.892], [-0.888, 0.584, -4.124], [-0.5, -0.591, -1.826], [0.795, 1.97, -1.289], [1.207, 1.238, 0.853], [-0.923, -0.91, 0.303], [-1.261, -2.734, 4.244], [-0.849, -1.049, 4.67], [0.441, -2.192, 4.272]]}

SMILES: C=C[C@H](Cl)N/C=C/C(=O)OC